# Enthalpies of isomers, computed (gas phase, 298.15 K)

## C6H7F3O2 (±0.9 kJ/mol)

isomer: ΔH relative to the lowest isomer listed (kJ/mol)
O=C(/C=C(/O)C(F)F)CCF: 33.5
O=C(/C=C(\O)C(F)F)CCF: 0.0

## C16H28N2O2S (±1.3 kJ/mol)

O=S(=O)([C@@H]1CCN[C@@H]2CCC[C@@H]12)[C@H]1NC[C@@H]2CCCC[C@@H]21: 12.8
O=S(=O)([C@@H]1CCN[C@@H]2CCC[C@H]12)[C@H]1NC[C@@H]2CCCC[C@@H]21: 10.9
O=S(=O)([C@@H]1CCN[C@@H]2CCC[C@H]12)[C@H]1NC[C@H]2CCCC[C@@H]21: 0.0
O=S(=O)([C@@H]1CCN[C@@H]2CCC[C@H]12)[C@@H]1NC[C@@H]2CCCC[C@H]21: 0.0

## C8H14S (±1.7 kJ/mol)

C[C@@H]1CC[C@H]2CS[C@H]2C1: 61.7
C1CC[C@@H]2SCC[C@H]2C1: 0.0

## C12H12O4 (±1.1 kJ/mol)

CC(=O)O[C@@H](C=O)/C=C/Oc1ccccc1: 2.5
CC(=O)O[C@@H](C=O)/C=C\Oc1ccccc1: 0.0

## C12H24BN3O4 (±1.3 kJ/mol)

CC(C)(C/N=N\[C@@H]1COC[C@@H]1B(O)O)[C@@H]1NCCCO1: 66.3
CC(C)(C/N=N/[C@@H]1COC[C@H]1B(O)O)[C@@H]1NCCCO1: 17.1
CC(C)(C/N=N/[C@@H]1COC[C@H]1B(O)O)[C@H]1NCCCO1: 10.5
CC(C)(C/N=N/[C@@H]1COC[C@@H]1B(O)O)[C@H]1NCCCO1: 0.0

## C6H8F2O (±0.8 kJ/mol)

CO/C=C\C=C/C(F)F: 14.5
CO/C=C/C=C\C(F)F: 8.0
CO/C=C\C=C\C(F)F: 6.2
CO/C=C/C=C/C(F)F: 0.0

## C15H30OSi (±1.1 kJ/mol)

CC(C)[C@@]12CCCO[C@H]1[C@@H]([Si](C)(C)C)CCC2: 56.2
CC(C)[C@@]12CCCO[C@H]1[C@H]([Si](C)(C)C)CCC2: 12.8
CC(C)[C@@]12CCCO[C@@H]1[C@@H]([Si](C)(C)C)CCC2: 10.5
CC(C)[C@@]12CCCO[C@@H]1[C@H]([Si](C)(C)C)CCC2: 0.0

## C8H14O3 (±0.9 kJ/mol)

C=C(C)[C@@](O)(C[C@H]1CO1)OC: 3.0
C=C(C)[C@@](O)(C[C@@H]1CO1)OC: 0.0